**Computed bond dissociation enthalpy by substituent (gas phase, 298.15 K, from a machine-learned potential, ±0.6 kcal/mol)**

substituent: molecule, product, bond dissociation enthalpy (kcal/mol)
- methoxycarbonyl: COC(=O)CNC(=O)NCS(C)(=O)=O, COC(=O)CNC(=O)N[CH]S(C)(=O)=O + [H], 92.8
- carbamoyl: CS(=O)(=O)CNC(=O)NCC(N)=O, CS(=O)(=O)[CH]NC(=O)NCC(N)=O + [H], 93.0
- ethyl: CCCNC(=O)NCS(C)(=O)=O, CCCNC(=O)N[CH]S(C)(=O)=O + [H], 93.0
- isopropyl: CC(C)CNC(=O)NCS(C)(=O)=O, CC(C)CNC(=O)N[CH]S(C)(=O)=O + [H], 93.0
- methyl: CCNC(=O)NCS(C)(=O)=O, CCNC(=O)N[CH]S(C)(=O)=O + [H], 93.3
- H: CNC(=O)NCS(C)(=O)=O, CNC(=O)N[CH]S(C)(=O)=O + [H], 93.3
- formyl: CS(=O)(=O)CNC(=O)NCC=O, CS(=O)(=O)[CH]NC(=O)NCC=O + [H], 93.3
- cyclopropyl: CS(=O)(=O)CNC(=O)NCC1CC1, CS(=O)(=O)[CH]NC(=O)NCC1CC1 + [H], 93.3
- dimethylamino: CN(C)CNC(=O)NCS(C)(=O)=O, CN(C)CNC(=O)N[CH]S(C)(=O)=O + [H], 93.3
- carboxy: CS(=O)(=O)CNC(=O)NCC(=O)O, CS(=O)(=O)[CH]NC(=O)NCC(=O)O + [H], 93.4
- tert-butyl: CC(C)(C)CNC(=O)NCS(C)(=O)=O, CC(C)(C)CNC(=O)N[CH]S(C)(=O)=O + [H], 93.4
- phenyl: CS(=O)(=O)CNC(=O)NCc1ccccc1, CS(=O)(=O)[CH]NC(=O)NCc1ccccc1 + [H], 93.4
- ethynyl: C#CCNC(=O)NCS(C)(=O)=O, C#CCNC(=O)N[CH]S(C)(=O)=O + [H], 93.4
- methylthio: CSCNC(=O)NCS(C)(=O)=O, CSCNC(=O)N[CH]S(C)(=O)=O + [H], 93.4
- acetyl: CC(=O)CNC(=O)NCS(C)(=O)=O, CC(=O)CNC(=O)N[CH]S(C)(=O)=O + [H], 93.5
- amino: CS(=O)(=O)CNC(=O)NCN, CS(=O)(=O)[CH]NC(=O)NCN + [H], 93.5
- vinyl: C=CCNC(=O)NCS(C)(=O)=O, C=CCNC(=O)N[CH]S(C)(=O)=O + [H], 93.6
- acetoxy: CC(=O)OCNC(=O)NCS(C)(=O)=O, CC(=O)OCNC(=O)N[CH]S(C)(=O)=O + [H], 93.6
- mercapto: CS(=O)(=O)CNC(=O)NCS, CS(=O)(=O)[CH]NC(=O)NCS + [H], 93.6
- hydroxy: CS(=O)(=O)CNC(=O)NCO, CS(=O)(=O)[CH]NC(=O)NCO + [H], 93.8
- trifluoromethyl: CS(=O)(=O)CNC(=O)NCC(F)(F)F, CS(=O)(=O)[CH]NC(=O)NCC(F)(F)F + [H], 93.9
- cyano: CS(=O)(=O)CNC(=O)NCC#N, CS(=O)(=O)[CH]NC(=O)NCC#N + [H], 94.0
- bromo: CS(=O)(=O)CNC(=O)NCBr, CS(=O)(=O)[CH]NC(=O)NCBr + [H], 94.1
- chloro: CS(=O)(=O)CNC(=O)NCCl, CS(=O)(=O)[CH]NC(=O)NCCl + [H], 94.2
- methoxy: COCNC(=O)NCS(C)(=O)=O, COCNC(=O)N[CH]S(C)(=O)=O + [H], 94.3
- benzyl: CS(=O)(=O)CNC(=O)NCCc1ccccc1, CS(=O)(=O)[CH]NC(=O)NCCc1ccccc1 + [H], 94.3
- acetamido: CC(=O)NCNC(=O)NCS(C)(=O)=O, CC(=O)NCNC(=O)N[CH]S(C)(=O)=O + [H], 94.5
- aminomethyl: CS(=O)(=O)CNC(=O)NCCN, CS(=O)(=O)[CH]NC(=O)NCCN + [H], 94.8
- nitro: CS(=O)(=O)CNC(=O)NC[N+](=O)[O-], CS(=O)(=O)[CH]NC(=O)NC[N+](=O)[O-] + [H], 94.8
- fluoro: CS(=O)(=O)CNC(=O)NCF, CS(=O)(=O)[CH]NC(=O)NCF + [H], 95.1
- methylsulfonyl: CS(=O)(=O)CNC(=O)NCS(C)(=O)=O, CS(=O)(=O)[CH]NC(=O)NCS(C)(=O)=O + [H], 95.6
- hydroxymethyl: CS(=O)(=O)CNC(=O)NCCO, CS(=O)(=O)[CH]NC(=O)NCCO + [H], 98.8